Bonds broken and formed, computed (isolated molecules, 298.15 K, bond dissociation enthalpies in kcal/mol, machine-learned potential, ±0.5 kcal/mol):

N#CCCCC(N)=O + methane, C → CCC(N)=O + CCC#N: ΔH 4.5 kcal/mol
  broken: C-C in N#CCCCC(N)=O 89.3, C-H in methane, C 104.7
  formed: C-C in CCC(N)=O 86.6, C-H in CCC#N 102.9

COC(=O)C=CCN + chlorine, ClCl → hydrogen chloride, Cl + NCC=CC(=O)OCCl: ΔH -26.7 kcal/mol
  broken: H-C in COC(=O)C=CCN 99.0, Cl-Cl in chlorine, ClCl 57.8
  formed: H-Cl in hydrogen chloride, Cl 103.0, C-Cl in NCC=CC(=O)OCCl 80.5